Bond lengths and angles of CN(C)CN(C=O)Cc1ccc(F)cc1 (calculated, isolated molecules, atoms numbered as in the SMILES, hydrogens last)

bond: length (Å)
- C1-N2: 1.453
- N2-C3: 1.452
- N2-C4: 1.449
- C4-N5: 1.439
- N5-C6: 1.356
- C6=O7: 1.216
- N5-C8: 1.457
- C8-C9: 1.506
- C9:C10: 1.392
- C10:C11: 1.393
- C11:C12: 1.381
- C12-F13: 1.344
- C12:C14: 1.385
- C14:C15: 1.388
- C15:C9: 1.397
- C1-H16: 1.101
- C1-H17: 1.088
- C1-H18: 1.088
- C3-H19: 1.089
- C3-H20: 1.088
- C3-H21: 1.101
- C4-H22: 1.093
- C4-H23: 1.101
- C6-H24: 1.100
- C8-H25: 1.089
- C8-H26: 1.088
- C10-H27: 1.083
- C11-H28: 1.080
- C14-H29: 1.080
- C15-H30: 1.082

angle: value (degrees)
- C1-N2-C3: 110.8
- C1-N2-C4: 111.2
- C3-N2-C4: 110.0
- N2-C4-N5: 111.8
- C4-N5-C6: 121.6
- C4-N5-C8: 118.0
- C6-N5-C8: 120.0
- N5-C6-O7: 125.2
- N5-C8-C9: 111.7
- C8-C9-C10: 120.9
- C8-C9-C15: 119.9
- C10-C9-C15: 119.1
- C9-C10-C11: 121.0
- C10-C11-C12: 118.3